## Tautomeric equilibria (calculated, isolated molecules, 298.15 K, ±1 kcal/mol)

{"tautomer_a": "CS(=O)(=O)c1nsnc1NCc1c(F)cc(CN=O)cc1NO", "tautomer_b": "CS(=O)(=O)c1nsnc1NCc1c(F)cc(C=NO)cc1NO", "delta_h_a_to_b_kcal_per_mol": -18.8, "delta_g_a_to_b_kcal_per_mol": -18.4}
{"tautomer_a": "CS(=O)(=O)c1ns[nH]c1=NCc1c(F)cc(CN=O)cc1NO", "tautomer_b": "CS(=O)(=O)c1nsnc1NCc1c(F)cc(C=NO)cc1NO", "delta_h_a_to_b_kcal_per_mol": -46.4, "delta_g_a_to_b_kcal_per_mol": -45.4}
{"tautomer_a": "CS(=O)(=O)c1ns[nH]c1=NCc1c(F)cc(C=NO)cc1NO", "tautomer_b": "CS(=O)(=O)c1nsnc1NCc1c(F)cc(C=NO)cc1NO", "delta_h_a_to_b_kcal_per_mol": -27.3, "delta_g_a_to_b_kcal_per_mol": -27.2}